**Cube of single atoms of Cl and Na, Na12Cl6, calculated**

Start (Å):
Na (2.59, -0.07, -0.07); Na (5.34, 0.09, 0.02); Na (5.61, 2.41, -0.06); Na (5.69, 5.03, 0.13); Na (3.52, 5.63, 0.00); Cl (0.88, 5.71, 0.11); Na (0.01, 3.93, 0.05); Na (-0.02, 0.06, 4.22); Cl (3.97, -0.09, 5.65); Na (5.69, 0.84, 5.69); Na (5.87, 3.60, 5.70); Cl (5.10, 5.70, 5.73); Cl (2.37, 5.51, 5.59); Na (0.00, 5.41, 5.61); Na (0.07, 2.73, 5.67); Cl (5.58, -0.01, 2.82); Cl (5.77, 5.67, 2.90); Na (0.01, 5.59, 2.88)

Relaxed: Na12Cl6
Energy released: 366 kcal/mol, ±2%

Relaxed positions (Å):
Na 2.19 2.18 -0.28
Na 5.02 0.51 0.50
Na 6.96 2.97 2.01
Na 5.74 3.92 -1.06
Na 3.69 4.59 2.03
Cl 1.56 4.74 0.30
Na -0.19 3.37 2.24
Na 1.89 -0.01 2.36
Cl 2.69 0.06 4.92
Na 5.03 0.98 4.33
Na 4.01 5.30 5.59
Cl 2.04 4.29 6.91
Cl 2.76 6.61 3.68
Na 0.50 5.43 5.08
Na 1.32 2.17 5.54
Cl 6.75 0.39 2.49
Cl 5.32 3.64 4.06
Na 0.77 6.59 1.94

Heated to 2200 K, 1.5 ps at each temperature: Na5Cl5, Na3Cl, Na2 and 2 Na

**Ladder of single atoms of Ca and F, Ca8F8**

Start (Å):
F 0.02 2.14 0.15
F 0.11 4.50 -0.09
Ca -0.00 6.74 0.01
Ca -0.09 8.75 0.04
Ca 0.01 11.11 0.01
Ca 0.01 13.29 -0.00
F 4.70 0.03 -0.02
Ca 4.65 2.25 -0.06
Ca 4.70 4.57 -0.10
F 4.78 6.71 0.04
F 4.56 8.91 -0.05
F 4.68 11.09 -0.04
Ca 4.64 13.35 -0.17
F 2.24 2.57 -0.03
F 2.33 6.99 -0.04
Ca 2.33 11.46 -0.10

Relaxed: Ca8F8
Energy released: 3879 kJ/mol, ±2%

Heated to 2200 K, 1.5 ps at each temperature: Ca6F7 and Ca2F

**Star of single atoms of Al, Al20**

Start (Å):
Al -0.60 4.72 -0.01
Al -1.17 3.03 -0.03
Al -1.71 1.13 0.04
Al -2.34 -0.62 0.00
Al -2.92 -2.48 -0.02
Al -3.48 -4.14 -0.04
Al -1.71 -3.58 0.10
Al -0.23 -2.53 0.08
Al 1.27 -1.56 -0.09
Al 2.88 -0.40 -0.02
Al 4.42 0.73 0.03
Al 5.86 1.70 0.05
Al 2.88 1.98 0.01
Al 0.92 1.99 0.05
Al -2.82 2.02 0.00
Al -4.67 1.94 -0.10
Al -4.36 0.69 0.02
Al 1.66 -3.67 0.04
Al 3.18 -4.89 -0.00
Al 2.83 -2.42 -0.09

Relaxed: Al20
Energy released: 106.0 eV, ±2%

Relaxed positions (Å):
Al (2.57, 3.41, 0.93); Al (-0.02, 2.63, 0.55); Al (-0.45, 0.20, -0.70); Al (-3.02, -0.28, -1.24); Al (-2.68, -1.69, 1.14); Al (-3.06, -3.23, -1.08); Al (-0.47, -2.53, 0.14); Al (-1.13, -1.83, -2.37); Al (1.35, -0.95, -2.18); Al (-0.74, -0.03, 2.00); Al (1.59, -1.03, 0.87); Al (1.53, 1.22, 2.19); Al (3.87, 0.98, 1.06); Al (1.92, 1.28, -0.72); Al (-2.42, 1.70, 0.40); Al (-4.95, -0.09, 0.58); Al (-3.25, 0.43, 2.55); Al (1.96, -3.17, -0.73); Al (3.51, -2.52, -2.66); Al (3.76, -0.86, -0.70)